# Calculated reaction thermochemistry (isolated molecules, 298.15 K, from a machine-learned potential, ±0.6 kcal/mol)

reaction: type; reaction enthalpy (kcal/mol); Gibbs energy of reaction (kcal/mol); log10 K
OC1CCNCC1 + chlorine (ClCl) → OC1CCNC(Cl)C1 + hydrogen chloride (Cl): chlorination of a saturated carbon; -36.6; -35.7; 26.2
OC1CCNCC1 + chlorine (ClCl) → OC1(Cl)CCNCC1 + hydrogen chloride (Cl): chlorination of a saturated carbon; -35.8; -34.9; 25.6
OC1CCNCC1 → C1=CCNCC1 + water (O): loss of water; 11.6; 0.0; -0.0
OC1CCNCC1 → O=C1CCNCC1 + hydrogen ([H][H]): loss of hydrogen from the alcohol; 14.7; 5.7; -4.2
OCC1CCN(F)CC1 + chlorine (ClCl) → OCC1CCN(F)CC1Cl + hydrogen chloride (Cl): chlorination of a saturated carbon; -31.3; -30.7; 22.5
OCC1CCN(F)CC1 + methane (C) → CC1CCN(F)CC1 + methanol (CO): exchange of groups with methane; 4.3; 2.4; -1.8
OCC1CCN(F)CC1 → O=CC1CCN(F)CC1 + hydrogen ([H][H]): loss of hydrogen from the alcohol; 16.8; 8.0; -5.9
OCC1CCN(F)CC1 → C=C1CCN(F)CC1 + water (O): loss of water; 6.5; -4.5; 3.3
OCC1CCN(F)CC1 + chlorine (ClCl) → OCC1CCN(F)C(Cl)C1 + hydrogen chloride (Cl): chlorination of a saturated carbon; -30.1; -29.6; 21.7
OCN1CCC(O)CC1 + chlorine (ClCl) → OCN1CCC(O)C(Cl)C1 + hydrogen chloride (Cl): chlorination of a saturated carbon; -32.8; -32.1; 23.5
OCN1CCC(O)CC1 + chlorine (ClCl) → OC1CCN(C(O)Cl)CC1 + hydrogen chloride (Cl): chlorination of a saturated carbon; -36.8; -36.3; 26.6
OCN1CCC(O)CC1 → O=CN1CCC(O)CC1 + hydrogen ([H][H]): loss of hydrogen from the alcohol; 1.3; -7.4; 5.4
OCN1CCC(O)CC1 → O=C1CCN(CO)CC1 + hydrogen ([H][H]): loss of hydrogen from the alcohol; 15.2; 6.2; -4.5
OCN1CCC(O)CC1 → OCN1CC=CCC1 + water (O): loss of water; 11.1; -0.3; 0.2